Vibrations, computed (isolated molecules, harmonic)

NCc1cc(O[C@@H](C/C=N\O)Cc2cn[nH]n2)c(C(F)F)o1, C12H15F2N5O3:

Frequencies (harmonic, cm-1): 22, 23, 29, 37, 44, 47, 55, 62, 93, 100, 112, 146, 164, 171, 233, 247, 281, 285, 305, 342, 356, 376, 399, 423, 428, 458, 520, 523, 546, 579, 582, 633, 676, 692, 703, 710, 722, 761, 794, 830, 837, 865, 886, 887, 900, 908, 912, 940, 976, 991, 994, 1026, 1049, 1070, 1089, 1105, 1120, 1122, 1156, 1160, 1188, 1200, 1202, 1215, 1234, 1243, 1270, 1309, 1330, 1335, 1338, 1367, 1370, 1376, 1384, 1390, 1398, 1401, 1407, 1429, 1476, 1484, 1491, 1496, 1498, 1571, 1605, 1670, 1692, 1707, 3056, 3060, 3069, 3076, 3105, 3111, 3119, 3129, 3187, 3253, 3281, 3502, 3586, 3684, 3843
Zero-point energy: 752 kJ/mol
Entropy at 298.15 K (vibrations below 60 cm^-1 counted as 60): 645.8 J/(mol K)
Rotational constants (GHz): 0.354, 0.195, 0.133

CC(=O)OC(=S)C[S@@](C)=O, C5H8O3S2:

Frequencies (harmonic, cm-1): 46, 71, 94, 119, 124, 172, 196, 230, 249, 314, 343, 370, 415, 438, 560, 576, 646, 682, 712, 770, 868, 910, 954, 983, 1020, 1061, 1086, 1132, 1190, 1214, 1244, 1325, 1339, 1404, 1443, 1449, 1474, 1479, 1487, 1846, 3046, 3069, 3094, 3151, 3153, 3160, 3164, 3186
Zero-point energy: 341 kJ/mol
Entropy at 298.15 K (vibrations below 60 cm^-1 counted as 60): 448.4 J/(mol K)
Rotational constants (GHz): 1.089, 0.996, 0.643

CCC(C)(C)CNC(C)=O, C8H17NO:

Frequencies (harmonic, cm-1): 43, 50, 81, 95, 122, 206, 232, 254, 266, 295, 298, 322, 350, 385, 442, 450, 478, 537, 633, 641, 737, 788, 856, 906, 944, 956, 990, 1012, 1018, 1030, 1058, 1090, 1103, 1130, 1221, 1242, 1272, 1283, 1325, 1334, 1381, 1394, 1401, 1408, 1420, 1422, 1479, 1480, 1486, 1496, 1497, 1499, 1509, 1512, 1522, 1524, 1563, 1746, 3018, 3020, 3028, 3036, 3044, 3056, 3059, 3093, 3100, 3104, 3110, 3116, 3123, 3132, 3138, 3151, 3664
Zero-point energy: 641 kJ/mol
Entropy at 298.15 K (vibrations below 60 cm^-1 counted as 60): 458.2 J/(mol K)
Rotational constants (GHz): 1.985, 0.858, 0.725

COC(=O)[C@@H](C)c1ccccc1, C10H12O2:

Frequencies (harmonic, cm-1): 32, 35, 84, 146, 163, 193, 214, 228, 278, 302, 364, 410, 436, 516, 578, 625, 690, 711, 747, 783, 830, 861, 877, 933, 990, 1000, 1007, 1020, 1034, 1051, 1094, 1102, 1136, 1173, 1186, 1202, 1205, 1220, 1245, 1293, 1343, 1371, 1384, 1415, 1478, 1490, 1497, 1497, 1504, 1508, 1532, 1633, 1652, 1790, 3050, 3065, 3082, 3129, 3143, 3147, 3175, 3179, 3180, 3189, 3198, 3208
Zero-point energy: 525 kJ/mol
Entropy at 298.15 K (vibrations below 60 cm^-1 counted as 60): 444.5 J/(mol K)
Rotational constants (GHz): 1.604, 0.600, 0.559

CC(=O)N[C@@H]1C[C@H](OC(C)=O)OC1=O, C8H11NO5:

Frequencies (harmonic, cm-1): 30, 38, 47, 52, 75, 92, 107, 129, 154, 211, 253, 285, 355, 392, 441, 489, 513, 538, 588, 606, 632, 636, 678, 702, 737, 850, 902, 941, 957, 1017, 1019, 1039, 1058, 1062, 1074, 1120, 1144, 1181, 1216, 1217, 1255, 1260, 1295, 1333, 1382, 1403, 1407, 1414, 1433, 1480, 1480, 1487, 1494, 1504, 1540, 1748, 1832, 1854, 3020, 3061, 3068, 3084, 3124, 3143, 3144, 3155, 3169, 3186, 3610
Zero-point energy: 514 kJ/mol
Entropy at 298.15 K (vibrations below 60 cm^-1 counted as 60): 512.5 J/(mol K)
Rotational constants (GHz): 1.590, 0.318, 0.287

NCc1nnnn1C(N)=O, C3H6N6O:

Frequencies (harmonic, cm-1): 65, 112, 154, 173, 209, 303, 313, 378, 402, 458, 514, 596, 668, 693, 718, 763, 783, 877, 901, 994, 1089, 1098, 1122, 1158, 1197, 1217, 1340, 1375, 1382, 1409, 1467, 1482, 1547, 1613, 1660, 1826, 3085, 3139, 3515, 3600, 3608, 3746
Zero-point energy: 316 kJ/mol
Entropy at 298.15 K (vibrations below 60 cm^-1 counted as 60): 391.5 J/(mol K)
Rotational constants (GHz): 1.720, 1.556, 0.862